Conformers, computed (isolated molecules, atoms numbered as in the SMILES, hydrogens last, ±0.1 kcal/mol)

**C=C(/C=C\O)CC#N**

| conformer | shape | energy above the lowest (kcal/mol) |
| --- | --- | --- |
| 1 | C1-C2-C3-C4 -44°; C3-C4-O5-H13 -3°; C1-C2-C6-C7 -1° | 0.00 |
| 2 | C1-C2-C3-C4 -180°; C3-C4-O5-H13 -179°; C1-C2-C6-C7 0° | 0.22 |
| 3 | C1-C2-C3-C4 -171°; C3-C4-O5-H13 -167°; C1-C2-C6-C7 -115° | 0.88 |
| 4 | C1-C2-C3-C4 41°; C3-C4-O5-H13 5°; C1-C2-C6-C7 -119° | 0.91 |
| 5 | C1-C2-C3-C4 0°; C3-C4-O5-H13 -180°; C1-C2-C6-C7 0° | 1.83 |

**C=C(/C=C/O)Oc1ccccc1**

| conformer | shape | energy above the lowest (kcal/mol) |
| --- | --- | --- |
| 1 | C1-C2-C3-C4 180°; C3-C4-O5-H17 0°; C1-C2-O6-C7 1°; C2-O6-C7-C8 89° | 0.00 |
| 2 | C1-C2-C3-C4 -36°; C3-C4-O5-H17 -1°; C1-C2-O6-C7 -5°; C2-O6-C7-C8 -82° | 2.41 |
| 3 | C1-C2-C3-C4 -38°; C3-C4-O5-H17 -1°; C1-C2-O6-C7 132°; C2-O6-C7-C8 150° | 2.66 |
| 4 | C1-C2-C3-C4 37°; C3-C4-O5-H17 -173°; C1-C2-O6-C7 -132°; C2-O6-C7-C8 33° | 3.89 |

**C=C(/C=C/O)P(C)C**

| conformer | shape | energy above the lowest (kcal/mol) |
| --- | --- | --- |
| 1 | C1-C2-C3-C4 170°; C3-C4-O5-H13 0°; C1-C2-P6-C7 6° | 0.00 |
| 2 | C1-C2-C3-C4 169°; C3-C4-O5-H13 177°; C1-C2-P6-C7 5° | 0.87 |
| 3 | C1-C2-C3-C4 180°; C3-C4-O5-H13 0°; C1-C2-P6-C7 -50° | 1.57 |
| 4 | C1-C2-C3-C4 -43°; C3-C4-O5-H13 -3°; C1-C2-P6-C7 -121° | 1.70 |
| 5 | C1-C2-C3-C4 -42°; C3-C4-O5-H13 174°; C1-C2-P6-C7 -122° | 2.57 |

**C=C(/C=C\O)S(C)(=O)=O**

| conformer | shape | energy above the lowest (kcal/mol) |
| --- | --- | --- |
| 1 | C1-C2-C3-C4 -163°; C3-C4-O5-H14 9°; C1-C2-S6-C7 -117°; hydrogen bond O5-H···O8 1.72 Å | 0.00 |
| 2 | C1-C2-C3-C4 -46°; C3-C4-O5-H14 -2°; C1-C2-S6-C7 114° | 4.19 |
| 3 | C1-C2-C3-C4 16°; C3-C4-O5-H14 176°; C1-C2-S6-C7 -108° | 5.09 |
| 4 | C1-C2-C3-C4 -42°; C3-C4-O5-H14 -7°; C1-C2-S6-C7 -110° | 5.88 |

**C=C(/C=C/O)c1ccc(C#N)cc1**

| conformer | shape | energy above the lowest (kcal/mol) |
| --- | --- | --- |
| 1 | C1-C2-C3-C4 -180°; C3-C4-O5-H18 0°; C1-C2-C6-C7 -91° | 0.00 |
| 2 | C1-C2-C3-C4 -41°; C3-C4-O5-H18 -3°; C1-C2-C6-C7 -34° | 0.38 |
| 3 | C1-C2-C3-C4 -180°; C3-C4-O5-H18 179°; C1-C2-C6-C7 91° | 0.68 |
| 4 | C1-C2-C3-C4 -41°; C3-C4-O5-H18 174°; C1-C2-C6-C7 -33° | 1.27 |

**C=C(/C=C\O)c1ccc(C#N)cc1**

| conformer | shape | energy above the lowest (kcal/mol) |
| --- | --- | --- |
| 1 | C1-C2-C3-C4 -44°; C3-C4-O5-H18 -2°; C1-C2-C6-C7 -33° | 0.00 |
| 2 | C1-C2-C3-C4 156°; C3-C4-O5-H18 2°; C1-C2-C6-C7 -46° | 0.29 |
| 3 | C1-C2-C3-C4 -179°; C3-C4-O5-H18 179°; C1-C2-C6-C7 -91° | 3.80 |